# Calculated deprotonation enthalpy by substituent (gas phase, 298.15 K, machine-learned potential, ±0.02 eV)

{"substituent": "4-nitrophenyl", "molecule": "O=CC(CS)c1ccc([N+](=O)[O-])cc1", "product": "O=C[C-](CS)c1ccc([N+](=O)[O-])cc1", "deprotonation_enthalpy_ev": 14.116}
{"substituent": "2-thienyl", "molecule": "O=CC(CS)c1cccs1", "product": "O=C[C-](CS)c1cccs1", "deprotonation_enthalpy_ev": 14.746}
{"substituent": "propynyl", "molecule": "CC#CC(C=O)CS", "product": "CC#C[C-](C=O)CS", "deprotonation_enthalpy_ev": 14.831}
{"substituent": "aminomethyl", "molecule": "NCC(C=O)CS", "product": "NC[C-](C=O)CS", "deprotonation_enthalpy_ev": 15.299}
{"substituent": "dimethylamino", "molecule": "CN(C)C(C=O)CS", "product": "CN(C)[C-](C=O)CS", "deprotonation_enthalpy_ev": 15.306}
{"substituent": "isopropyl", "molecule": "CC(C)C(C=O)CS", "product": "CC(C)[C-](C=O)CS", "deprotonation_enthalpy_ev": 15.325}
{"substituent": "H", "molecule": "O=CCCS", "product": "O=C[CH-]CS", "deprotonation_enthalpy_ev": 15.408}